**Computed effects of one substituent (gas phase, 298.15 K, ±2 kJ/mol)**

**Bond dissociation enthalpy**

substituent,molecule,product,bond dissociation enthalpy (kJ/mol)
dimethylamino,CC(=O)c1cc(N(C)C)n[nH]1,CC(=O)C1=CC(N(C)C)=N[N]1 + [H],375
methylthio,CSc1cc(C(C)=O)[nH]n1,CSC1=N[N]C(C(C)=O)=C1 + [H],410
hydroxy,CC(=O)c1cc(O)n[nH]1,CC(=O)C1=CC(O)=N[N]1 + [H],421
phenyl,CC(=O)c1cc(-c2ccccc2)n[nH]1,CC(=O)C1=CC(c2ccccc2)=N[N]1 + [H],429
acetoxy,CC(=O)Oc1cc(C(C)=O)[nH]n1,CC(=O)OC1=N[N]C(C(C)=O)=C1 + [H],440
tert-butyl,CC(=O)c1cc(C(C)(C)C)n[nH]1,CC(=O)C1=CC(C(C)(C)C)=N[N]1 + [H],447
chloro,CC(=O)c1cc(Cl)n[nH]1,CC(=O)C1=CC(Cl)=N[N]1 + [H],448
ethyl,CCc1cc(C(C)=O)[nH]n1,CCC1=N[N]C(C(C)=O)=C1 + [H],449
fluoro,CC(=O)c1cc(F)n[nH]1,CC(=O)C1=CC(F)=N[N]1 + [H],449
isopropyl,CC(=O)c1cc(C(C)C)n[nH]1,CC(=O)C1=CC(C(C)C)=N[N]1 + [H],449
aminomethyl,CC(=O)c1cc(CN)n[nH]1,CC(=O)C1=CC(CN)=N[N]1 + [H],450
benzyl,CC(=O)c1cc(Cc2ccccc2)n[nH]1,CC(=O)C1=CC(Cc2ccccc2)=N[N]1 + [H],452
hydroxymethyl,CC(=O)c1cc(CO)n[nH]1,CC(=O)C1=CC(CO)=N[N]1 + [H],455
H,CC(=O)c1ccn[nH]1,CC(=O)C1=CC=N[N]1 + [H],463
carbamoyl,CC(=O)c1cc(C(N)=O)n[nH]1,CC(=O)C1=CC(C(N)=O)=N[N]1 + [H],470
trifluoromethyl,CC(=O)c1cc(C(F)(F)F)n[nH]1,CC(=O)C1=CC(C(F)(F)F)=N[N]1 + [H],473
methoxycarbonyl,COC(=O)c1cc(C(C)=O)[nH]n1,COC(=O)C1=N[N]C(C(C)=O)=C1 + [H],473
methylsulfonyl,CC(=O)c1cc(S(C)(=O)=O)n[nH]1,CC(=O)C1=CC(S(C)(=O)=O)=N[N]1 + [H],474
carboxy,CC(=O)c1cc(C(=O)O)n[nH]1,CC(=O)C1=CC(C(=O)O)=N[N]1 + [H],474
nitro,CC(=O)c1cc([N+](=O)[O-])n[nH]1,CC(=O)C1=CC([N+](=O)[O-])=N[N]1 + [H],483

substituent,molecule,product,bond dissociation enthalpy (kJ/mol)
bromo,CC(C)(Br)CC(F)(F)F,[CH2]C(C)(Br)CC(F)(F)F + [H],416
methylsulfonyl,CC(C)(CC(F)(F)F)S(C)(=O)=O,[CH2]C(C)(CC(F)(F)F)S(C)(=O)=O + [H],420
tert-butyl,CC(C)(C)C(C)(C)CC(F)(F)F,[CH2]C(C)(CC(F)(F)F)C(C)(C)C + [H],423
dimethylamino,CN(C)C(C)(C)CC(F)(F)F,[CH2]C(C)(CC(F)(F)F)N(C)C + [H],424
chloro,CC(C)(Cl)CC(F)(F)F,[CH2]C(C)(Cl)CC(F)(F)F + [H],425
carbamoyl,CC(C)(CC(F)(F)F)C(N)=O,[CH2]C(C)(CC(F)(F)F)C(N)=O + [H],425
isopropyl,CC(C)C(C)(C)CC(F)(F)F,[CH2]C(C)(CC(F)(F)F)C(C)C + [H],426
methoxy,COC(C)(C)CC(F)(F)F,[CH2]C(C)(CC(F)(F)F)OC + [H],426
acetyl,CC(=O)C(C)(C)CC(F)(F)F,[CH2]C(C)(CC(F)(F)F)C(C)=O + [H],427
H,CC(C)CC(F)(F)F,[CH2]C(C)CC(F)(F)F + [H],427
amino,CC(C)(N)CC(F)(F)F,[CH2]C(C)(N)CC(F)(F)F + [H],428
hydroxymethyl,CC(C)(CO)CC(F)(F)F,[CH2]C(C)(CO)CC(F)(F)F + [H],428
ethyl,CCC(C)(C)CC(F)(F)F,[CH2]C(C)(CC)CC(F)(F)F + [H],429
vinyl,C=CC(C)(C)CC(F)(F)F,[CH2]C(C)(C=C)CC(F)(F)F + [H],429
methoxycarbonyl,COC(=O)C(C)(C)CC(F)(F)F,[CH2]C(C)(CC(F)(F)F)C(=O)OC + [H],429
methyl,CC(C)(C)CC(F)(F)F,[CH2]C(C)(C)CC(F)(F)F + [H],429
benzyl,CC(C)(Cc1ccccc1)CC(F)(F)F,[CH2]C(C)(Cc1ccccc1)CC(F)(F)F + [H],429
trifluoromethyl,CC(C)(CC(F)(F)F)C(F)(F)F,[CH2]C(C)(CC(F)(F)F)C(F)(F)F + [H],431
ethynyl,C#CC(C)(C)CC(F)(F)F,C#CC([CH2])(C)CC(F)(F)F + [H],432
acetamido,CC(=O)NC(C)(C)CC(F)(F)F,[CH2]C(C)(CC(F)(F)F)NC(C)=O + [H],432

**Deprotonation enthalpy**

substituent,molecule,product,deprotonation enthalpy (kJ/mol)
hydroxy,COC(O)(CO)P(C)C,COC([O-])(CO)P(C)C,1445
formyl,COC(O)(CC=O)P(C)C,COC([O-])(CC=O)P(C)C,1447
phenoxy,COC(O)(COc1ccccc1)P(C)C,COC([O-])(COc1ccccc1)P(C)C,1455
2-oxopropyl,COC(O)(CCC(C)=O)P(C)C,COC([O-])(CCC(C)=O)P(C)C,1464
ethynyl,C#CCC(O)(OC)P(C)C,C#CCC([O-])(OC)P(C)C,1468
cyclopropyl,COC(O)(CC1CC1)P(C)C,COC([O-])(CC1CC1)P(C)C,1478
H,COC(C)(O)P(C)C,COC(C)([O-])P(C)C,1485